## Bonds broken and formed (calculated, isolated molecules, 298.15 K, bond dissociation enthalpies in kJ/mol, ±2 kJ/mol)

NC(=O)c1ccc(N)cn1 + bromine (BrBr) → NC(=O)c1ccc(Br)cn1 + NBr
Broken: C-N in NC(=O)c1ccc(N)cn1 442, Br-Br in bromine (BrBr) 192
Formed: C-Br in NC(=O)c1ccc(Br)cn1 343, N-Br in NBr 218
ΔH = 634 - 561 = 73 kJ/mol

NC(=O)c1ccc(N)nc1 + water (O) → NC(=O)c1ccc(O)nc1 + ammonia (N)
Broken: C-N in NC(=O)c1ccc(N)nc1 446, O-H in water (O) 496
Formed: C-O in NC(=O)c1ccc(O)nc1 485, N-H in ammonia (N) 449
ΔH = 942 - 934 = 8 kJ/mol

NC(=O)c1ccc(O)cn1 + hydrogen bromide (Br) → NBr + O=Cc1ccc(O)cn1
Broken: N-C in NC(=O)c1ccc(O)cn1 436, Br-H in hydrogen bromide (Br) 365
Formed: N-Br in NBr 218, C-H in O=Cc1ccc(O)cn1 390
ΔH = 801 - 608 = 193 kJ/mol

NC(=O)c1ccc(O)nc1 + water (O) → NC(=O)O + 2-hydroxypyridine (Oc1ccccn1)
Broken: C-C in NC(=O)c1ccc(O)nc1 430, O-H in water (O) 496
Formed: C-O in NC(=O)O 457, C-H in 2-hydroxypyridine (Oc1ccccn1) 480
ΔH = 926 - 937 = -11 kJ/mol

NCc1ccc(-c2ccccc2)cn1 + hydrogen chloride (Cl) → Clc1ccc(-c2ccccc2)cn1 + methylamine (CN)
Broken: C-C in NCc1ccc(-c2ccccc2)cn1 388, Cl-H in hydrogen chloride (Cl) 431
Formed: C-Cl in Clc1ccc(-c2ccccc2)cn1 390, C-H in methylamine (CN) 388
ΔH = 819 - 778 = 41 kJ/mol